Calculated conformers (gas phase, atoms numbered as in the SMILES, hydrogens last, from a machine-learned potential, ±0.4 kJ/mol)

**C#CN[C@H](C(=O)O)C(F)F**

| conformer | shape | energy above the lowest (kJ/mol) |
| --- | --- | --- |
| 1 | C2-N3-C4-C5 178°; N3-C4-C5-O6 -20°; C4-C5-O7-H14 177°; N3-C4-C8-F9 -171° | 0.00 |
| 2 | C2-N3-C4-C5 -83°; N3-C4-C5-O6 -22°; C4-C5-O7-H14 178°; N3-C4-C8-F9 64° | 1.08 |
| 3 | C2-N3-C4-C5 -133°; N3-C4-C5-O6 -169°; C4-C5-O7-H14 -2°; N3-C4-C8-F9 -65°; hydrogen bond O7-H···N3 2.01 Å | 2.62 |
| 4 | C2-N3-C4-C5 -171°; N3-C4-C5-O6 148°; C4-C5-O7-H14 -179°; N3-C4-C8-F9 -176° | 6.60 |

**C[C@H](c1noc([Si](C)(C)C)n1)c1cnns1**

| conformer | shape | energy above the lowest (kJ/mol) |
| --- | --- | --- |
| 1 | C1-C2-C3-N4 116°; O5-C6-Si7-C8 29°; C1-C2-C12-C13 -112° | 0.00 |
| 2 | C1-C2-C3-N4 120°; O5-C6-Si7-C8 -58°; C1-C2-C12-C13 66° | 2.69 |
| 3 | C1-C2-C3-N4 -9°; O5-C6-Si7-C8 -76°; C1-C2-C12-C13 -122° | 4.35 |
| 4 | C1-C2-C3-N4 -10°; O5-C6-Si7-C8 -145°; C1-C2-C12-C13 -122° | 4.55 |

**C=Cc1cc(OC(C)=O)cc(C(F)(F)F)n1**

| conformer | shape | energy above the lowest (kJ/mol) |
| --- | --- | --- |
| 1 | C1-C2-C3-C4 179°; C4-C5-O6-C7 46°; C5-O6-C7-C8 -178°; C10-C11-C12-F13 0° | 0.00 |
| 2 | C1-C2-C3-C4 180°; C4-C5-O6-C7 134°; C5-O6-C7-C8 178°; C10-C11-C12-F13 -120° | 0.51 |
| 3 | C1-C2-C3-C4 -13°; C4-C5-O6-C7 45°; C5-O6-C7-C8 -179°; C10-C11-C12-F13 1° | 2.41 |
| 4 | C1-C2-C3-C4 2°; C4-C5-O6-C7 95°; C5-O6-C7-C8 -1°; C10-C11-C12-F13 0° | 23.41 |
| 5 | C1-C2-C3-C4 179°; C4-C5-O6-C7 -92°; C5-O6-C7-C8 -1°; C10-C11-C12-F13 -171° | 23.74 |